## Dissociation curves, calculated (gas phase, molecules kept rigid in the shapes that they have in contact, zero with the same shapes far apart, from a machine-learned potential, ±0.004 eV)

### tetramethylammonium, C[N+](C)(C)C and methylamine, CN, C···N

{"distance_angstrom": 3.10, "interaction_energy_ev": -0.413}
{"distance_angstrom": 3.30, "interaction_energy_ev": -0.492}
{"distance_angstrom": 3.50, "interaction_energy_ev": -0.511}
{"distance_angstrom": 3.70, "interaction_energy_ev": -0.498}
{"distance_angstrom": 3.90, "interaction_energy_ev": -0.469}
{"distance_angstrom": 4.20, "interaction_energy_ev": -0.412}
{"distance_angstrom": 4.50, "interaction_energy_ev": -0.354}
{"distance_angstrom": 5.00, "interaction_energy_ev": -0.273}
{"distance_angstrom": 5.50, "interaction_energy_ev": -0.212}
{"distance_angstrom": 6.50, "interaction_energy_ev": -0.137}
{"distance_angstrom": 7.50, "interaction_energy_ev": -0.093}
{"distance_angstrom": 9.50, "interaction_energy_ev": -0.051}

### BrC1=NNCC1 and chloromethane, CCl, N···Cl

{"distance_angstrom": 3.10, "interaction_energy_ev": -0.099}
{"distance_angstrom": 3.30, "interaction_energy_ev": -0.196}
{"distance_angstrom": 3.50, "interaction_energy_ev": -0.218}
{"distance_angstrom": 3.70, "interaction_energy_ev": -0.206}
{"distance_angstrom": 3.90, "interaction_energy_ev": -0.182}
{"distance_angstrom": 4.20, "interaction_energy_ev": -0.142}
{"distance_angstrom": 4.50, "interaction_energy_ev": -0.108}
{"distance_angstrom": 5.00, "interaction_energy_ev": -0.068}
{"distance_angstrom": 5.50, "interaction_energy_ev": -0.045}
{"distance_angstrom": 6.50, "interaction_energy_ev": -0.022}
{"distance_angstrom": 7.50, "interaction_energy_ev": -0.012}
{"distance_angstrom": 9.50, "interaction_energy_ev": -0.005}

### C=CC(=O)CC and methanol, CO, O···H

{"distance_angstrom": 1.52, "interaction_energy_ev": -0.101}
{"distance_angstrom": 1.72, "interaction_energy_ev": -0.264}
{"distance_angstrom": 1.92, "interaction_energy_ev": -0.299}
{"distance_angstrom": 2.12, "interaction_energy_ev": -0.281}
{"distance_angstrom": 2.32, "interaction_energy_ev": -0.244}
{"distance_angstrom": 2.62, "interaction_energy_ev": -0.186}
{"distance_angstrom": 2.92, "interaction_energy_ev": -0.137}
{"distance_angstrom": 3.42, "interaction_energy_ev": -0.084}
{"distance_angstrom": 3.92, "interaction_energy_ev": -0.053}
{"distance_angstrom": 4.92, "interaction_energy_ev": -0.024}
{"distance_angstrom": 5.92, "interaction_energy_ev": -0.013}
{"distance_angstrom": 7.92, "interaction_energy_ev": -0.005}